Computed geometry (gas phase, Å, at the energy minimum)

NN[C@@H]1N(C(=O)C/C=C/C=O)[C@H]2N[C@H]2C[C@]1(N)OCCS, C12H21N5O3S:

42
NN[C@@H]1N(C(=O)C/C=C/C=O)[C@H]2N[C@H]2C[C@]1(N)OCCS C12H21N5O3S
N 0.870 1.039 -2.866
N 1.493 0.267 -1.838
C 0.488 -0.159 -0.876
N -0.086 0.986 -0.220
C -1.408 1.275 -0.413
O -2.135 0.606 -1.125
C -1.916 2.511 0.314
C -3.401 2.615 0.234
C -4.195 2.893 1.273
C -5.645 2.991 1.083
O -6.434 3.249 1.966
C 0.729 1.740 0.678
N 0.730 1.380 2.108
C 1.901 1.073 1.271
C 2.268 -0.340 0.881
C 1.147 -1.081 0.158
N 0.145 -1.491 1.104
O 1.657 -2.158 -0.640
C 2.471 -3.103 0.029
C 2.471 -4.373 -0.790
S 0.855 -5.187 -0.839
H 0.452 0.442 -3.573
H 1.588 1.596 -3.304
H 1.922 -0.572 -2.212
H -0.345 -0.691 -1.342
H -1.461 3.380 -0.174
H -1.575 2.518 1.349
H -3.845 2.449 -0.741
H -3.814 3.051 2.274
H -5.992 2.808 0.050
H 0.764 2.802 0.481
H 0.181 0.526 2.189
H 2.755 1.697 1.497
H 2.575 -0.899 1.769
H 3.122 -0.284 0.208
H -0.614 -1.977 0.642
H 0.529 -2.103 1.812
H 3.493 -2.722 0.123
H 2.085 -3.319 1.028
H 3.151 -5.097 -0.342
H 2.814 -4.169 -1.803
H 0.211 -4.170 -1.422

Rotational constants (GHz): 0.450, 0.128, 0.118

c1ccc(C[C@H]2C=C[C@H](c3cccs3)C=C2)cc1, C17H16S:

34
c1ccc(C[C@H]2C=C[C@H](c3cccs3)C=C2)cc1 C17H16S
C 0.640 3.769 -3.568
C -0.036 2.600 -3.895
C -0.730 1.898 -2.914
C -0.762 2.351 -1.597
C -1.475 1.574 -0.525
C -0.509 0.815 0.412
C -1.278 0.178 1.529
C -1.273 -1.127 1.795
C -0.456 -2.133 1.033
C 0.453 -2.909 1.952
C 0.516 -4.263 2.130
C 1.514 -4.658 3.064
C 2.190 -3.590 3.579
S 1.620 -2.108 2.934
C 0.325 -1.491 -0.081
C 0.311 -0.184 -0.345
C -0.081 3.528 -1.281
C 0.615 4.233 -2.256
H 1.179 4.317 -4.328
H -0.025 2.235 -4.912
H -1.254 0.986 -3.172
H -2.078 2.253 0.083
H -2.156 0.851 -0.978
H 0.168 1.566 0.836
H -1.887 0.839 2.135
H -1.865 -1.513 2.617
H -1.132 -2.879 0.601
H -0.133 -4.950 1.606
H 1.718 -5.681 3.339
H 2.988 -3.593 4.301
H 0.944 -2.154 -0.673
H 0.913 0.198 -1.161
H -0.100 3.898 -0.263
H 1.135 5.144 -1.994

Rotational constants (GHz): 1.140, 0.153, 0.152

OCCCSSC[SiH3], C4H12OS2Si:

20
OCCCSSC[SiH3] C4H12OS2Si
O -1.414 -0.647 -0.772
C -1.569 -1.463 0.378
C -0.396 -1.399 1.345
C -0.324 -0.132 2.182
S -0.049 1.425 1.276
S 1.840 1.211 0.549
C 1.643 0.531 -1.131
Si 0.833 1.739 -2.315
H -1.301 0.261 -0.472
H -2.494 -1.210 0.908
H -1.675 -2.478 0.003
H -0.485 -2.240 2.038
H 0.541 -1.538 0.802
H 0.458 -0.206 2.936
H -1.273 0.042 2.698
H 1.118 -0.420 -1.097
H 2.672 0.344 -1.449
H -0.498 2.130 -1.815
H 1.684 2.938 -2.422
H 0.690 1.112 -3.644

Rotational constants (GHz): 1.484, 0.880, 0.669